Electron affinities of radicals (calculated, isolated molecules, 298.15 K, ±0.02 eV)

| radical | anion | electron affinity (eV) |
| --- | --- | --- |
| [C]#CC1CCC(CC)C1 | [C-]#CC1CCC(CC)C1 | 2.926 |
| CC(C)(C)C1=Nc2ccc(C3CC3)cc2[N]1 | CC(C)(C)c1nc2ccc(C3CC3)cc2[n-]1 | 2.968 |